# Electron affinities of radicals, computed (gas phase, 298.15 K, machine-learned potential, ±2 kJ/mol)

radical                               anion                                  electron affinity (kJ/mol)
C=CCC(=N[O])C1CCC1                    C=CCC(=N[O-])C1CCC1                    155.8
CC(C)CCCCCC[O]                        CC(C)CCCCCC[O-]                        184.1
[CH2]S(=O)(=O)c1cccc2ccc(C(=O)O)cc12  [CH2-]S(=O)(=O)c1cccc2ccc(C(=O)O)cc12  254.3
CS(=O)(=O)c1cccc2ccc(C([O])=O)cc12    CS(=O)(=O)c1cccc2ccc(C(=O)[O-])cc12    381.2